# Conformers, calculated (isolated molecules, atoms numbered as in the SMILES, hydrogens last, ±0.4 kJ/mol)

## CC(=O)[C@H]1CCC[C@H](C(=O)Cn2cncn2)O1

{"conformer": "1", "shape": "C1-C2-C4-C5 -162°; C7-C8-C9-O10 8°; C8-C9-C11-N12 138°; C9-C11-N12-C13 88°; C2 on C4 equatorial; C9 on C8 axial", "delta_e_kj_per_mol": 0.0}
{"conformer": "2", "shape": "C1-C2-C4-C5 -142°; C7-C8-C9-O10 -114°; C8-C9-C11-N12 39°; C9-C11-N12-C13 81°; C2 on C4 equatorial; C9 on C8 axial", "delta_e_kj_per_mol": 7.0}
{"conformer": "3", "shape": "C1-C2-C4-C5 -104°; C7-C8-C9-O10 13°; C8-C9-C11-N12 -89°; C9-C11-N12-C13 -100°; C2 on C4 equatorial; C9 on C8 axial", "delta_e_kj_per_mol": 7.7}
{"conformer": "4", "shape": "C1-C2-C4-C5 -149°; C7-C8-C9-O10 -113°; C8-C9-C11-N12 -125°; C9-C11-N12-C13 -94°; C2 on C4 equatorial; C9 on C8 axial", "delta_e_kj_per_mol": 8.0}

## CC(=O)[C@H]1CCC[C@@H](C(=O)Cn2cncn2)O1

{"conformer": "1", "shape": "C1-C2-C4-C5 67°; C7-C8-C9-O10 -85°; C8-C9-C11-N12 -54°; C9-C11-N12-C13 103°; C2 on C4 equatorial; C9 on C8 equatorial", "delta_e_kj_per_mol": 0.0}
{"conformer": "2", "shape": "C1-C2-C4-C5 -101°; C7-C8-C9-O10 -77°; C8-C9-C11-N12 -55°; C9-C11-N12-C13 126°; C2 on C4 equatorial; C9 on C8 equatorial", "delta_e_kj_per_mol": 3.5}
{"conformer": "3", "shape": "C1-C2-C4-C5 -106°; C7-C8-C9-O10 -70°; C8-C9-C11-N12 -54°; C9-C11-N12-C13 133°; C2 on C4 equatorial; C9 on C8 equatorial", "delta_e_kj_per_mol": 3.6}
{"conformer": "4", "shape": "C1-C2-C4-C5 -148°; C7-C8-C9-O10 -87°; C8-C9-C11-N12 -55°; C9-C11-N12-C13 105°; C2 on C4 equatorial; C9 on C8 equatorial", "delta_e_kj_per_mol": 4.5}
{"conformer": "5", "shape": "C1-C2-C4-C5 -140°; C7-C8-C9-O10 -13°; C8-C9-C11-N12 54°; C9-C11-N12-C13 75°; C2 on C4 equatorial; C9 on C8 equatorial", "delta_e_kj_per_mol": 4.5}

## CC(=O)N1CCO[C@H](C(C)(C)C)C1

{"conformer": "1", "shape": "C1-C2-N4-C5 178°; O7-C8-C9-C10 -60°", "delta_e_kj_per_mol": 0.0}
{"conformer": "2", "shape": "C1-C2-N4-C5 -7°; O7-C8-C9-C10 -60°", "delta_e_kj_per_mol": 0.3}
{"conformer": "3", "shape": "C1-C2-N4-C5 1°; O7-C8-C9-C10 -68°", "delta_e_kj_per_mol": 16.6}
{"conformer": "4", "shape": "C1-C2-N4-C5 1°; O7-C8-C9-C10 55°", "delta_e_kj_per_mol": 18.9}
{"conformer": "5", "shape": "C1-C2-N4-C5 175°; O7-C8-C9-C10 56°", "delta_e_kj_per_mol": 19.4}